Reaction enthalpies from bond strengths, calculated (isolated molecules, 298.15 K, bond dissociation enthalpies in kcal/mol, ±0.6 kcal/mol)

CCCNC(=O)CC(C)(C)C + hydrogen peroxide (OO) → CCCNC(=O)CO + tert-butanol (CC(C)(C)O); broken C-C in CCCNC(=O)CC(C)(C)C 83.6, O-O in hydrogen peroxide (OO) 50.1; formed C-O in CCCNC(=O)CO 92.1, C-O in tert-butanol (CC(C)(C)O) 96.1; ΔH 133.7 - 188.2 = -54.5 kcal/mol